Computed bond lengths and angles (isolated molecules, atoms numbered as in the SMILES, hydrogens last)

c1cnnc(N[C@H]2CCC[C@H]3CCCC[C@@H]3C2)c1

bond: length (Å)
C1:C2: 1.403
C2:N3: 1.321
N3:N4: 1.338
N4:C5: 1.335
C5-N6: 1.369
N6-C7: 1.461
C7-C8: 1.527
C8-C9: 1.526
C9-C10: 1.527
C10-C11: 1.531
C11-C12: 1.528
C12-C13: 1.525
C13-C14: 1.524
C14-C15: 1.525
C15-C16: 1.529
C16-C17: 1.535
C5:C18: 1.412
C18:C1: 1.366
C17-C7: 1.536
C16-C11: 1.533

angle: value (degrees)
C2-C1-C18: 117.6
C1-C2-N3: 123.0
C2-N3-N4: 119.9
N3-N4-C5: 119.8
N4-C5-N6: 117.1
N4-C5-C18: 122.5
N6-C5-C18: 120.4
C5-N6-C7: 121.2
N6-C7-C8: 107.2
N6-C7-C17: 111.1
C8-C7-C17: 112.0
C7-C8-C9: 115.7
C8-C9-C10: 116.3
C9-C10-C11: 112.9

c1cnnc(N[C@H]2CCC[C@@H]3CCCC[C@@H]3C2)c1

bond: length (Å)
C1:C2: 1.395
C2:N3: 1.328
N3:N4: 1.327
N4:C5: 1.342
C5-N6: 1.367
N6-C7: 1.456
C7-C8: 1.539
C8-C9: 1.527
C9-C10: 1.528
C10-C11: 1.530
C11-C12: 1.534
C12-C13: 1.528
C13-C14: 1.525
C14-C15: 1.526
C15-C16: 1.528
C16-C17: 1.529
C5:C18: 1.407
C18:C1: 1.372
C17-C7: 1.529
C16-C11: 1.537

angle: value (degrees)
C2-C1-C18: 118.1
C1-C2-N3: 122.8
C2-N3-N4: 119.8
N3-N4-C5: 120.2
N4-C5-N6: 114.7
N4-C5-C18: 122.3
N6-C5-C18: 123.0
C5-N6-C7: 123.6
N6-C7-C8: 112.4
N6-C7-C17: 105.6
C8-C7-C17: 115.8
C7-C8-C9: 115.9
C8-C9-C10: 113.0
C9-C10-C11: 116.5